**Geometry, computed (isolated molecules, Å, at the energy minimum)**

N#C[C@](O)(CCl)c1cccs1, C7H6ClNOS:

Rotational constants (GHz): 1.567, 0.556, 0.478

17
C7H6ClNOS
H -1.209 0.032 1.798
H -0.040 2.071 2.995
Cl 0.379 -2.986 -2.004
H 0.652 -2.165 0.187
C 1.063 2.395 1.169
O -0.398 -0.057 -2.204
C -0.380 -0.601 -0.909
C -0.460 0.662 1.341
S 1.144 1.676 -0.381
C -0.026 0.496 0.055
C 0.675 -1.709 -0.798
H -0.447 -0.791 -2.829
H 1.661 3.263 1.388
C -1.707 -1.159 -0.547
H 1.652 -1.282 -1.000
C 0.170 1.761 1.984
N -2.728 -1.607 -0.244

CCCC(C)(C)N(CO)c1ccc(S(=O)(=O)CNN)c(Cl)c1SC, C15H26ClN3O3S2:

Rotational constants (GHz): 0.345, 0.112, 0.108

50
C15H26ClN3O3S2
C 1.171 2.593 -1.328
H 2.638 -1.869 -0.639
H 2.862 0.726 2.507
H -1.680 -0.412 0.914
H 0.158 -3.592 -1.348
Cl 0.599 3.716 1.088
H 2.231 2.381 2.770
S 1.328 4.183 -2.127
C -0.335 4.659 -2.645
O 2.716 -1.815 1.363
C 0.910 -0.016 -0.336
H -2.871 -3.178 1.190
H 2.003 1.133 4.010
H -1.576 -3.286 -1.450
C 0.774 1.080 0.541
H -0.446 -2.141 -2.163
C -2.040 -4.630 2.533
C 2.062 1.321 2.940
C 1.366 1.496 -2.164
H -1.547 3.629 -0.181
H 1.370 -0.636 -2.330
C 0.875 2.383 0.022
C 1.967 -2.101 0.192
C 1.228 0.211 -1.673
S 0.472 0.791 2.260
H -2.002 -4.472 0.393
H -0.699 -2.299 2.104
O 2.058 3.948 -3.340
C -1.980 -3.803 1.255
N -1.281 5.008 -1.635
C -0.604 -2.812 -1.318
H 1.718 -3.161 0.147
H -2.050 -3.984 3.411
H -1.559 -0.290 -0.849
H -1.172 -5.284 2.613
H -0.106 5.525 -3.271
C -0.723 -2.941 1.219
C -1.665 -0.983 -0.015
H -0.726 3.853 -3.261
H 1.624 1.674 -3.197
N -1.941 3.871 -1.083
H -2.625 -1.483 -0.124
H -2.933 -5.252 2.563
H 0.139 -3.608 1.295
C -0.550 -2.025 -0.005
H -0.859 5.597 -0.927
O 1.790 5.158 -1.185
N 0.756 -1.336 0.148
H -2.905 4.135 -0.935
H 2.060 -1.661 2.051

N#C[C@H](C=O)CCCO, C6H9NO2:

Rotational constants (GHz): 1.790, 1.603, 1.294

18
C6H9NO2
C 1.213 0.602 -0.445
C -0.639 -1.201 -0.384
H -1.008 1.927 -0.017
C 0.703 1.383 0.754
H -2.263 -0.742 1.100
C -1.216 -1.068 1.030
N -2.013 0.244 -2.082
H 0.977 0.883 1.682
H 0.839 1.072 -1.359
C -1.415 -0.414 -1.341
H 1.276 -1.345 -1.339
H 1.313 -1.373 0.419
H 2.301 0.692 -0.474
O -0.719 1.475 0.780
C 0.862 -0.882 -0.443
H 1.144 2.382 0.765
H -0.782 -2.255 -0.644
O -0.573 -1.379 1.997

CC(=O)O[C@H](N)C(=O)OC[N+](=O)[O-], C5H8N2O6:

Rotational constants (GHz): 1.810, 0.431, 0.386

21
C5H8N2O6
C 3.252 -1.042 -1.166
H -1.342 -0.808 -2.746
N -1.307 -0.184 -1.955
H 3.951 -1.468 -0.456
O -2.684 2.528 2.901
H 3.525 -0.011 -1.384
C -1.470 0.688 2.254
C 1.875 -1.064 -0.581
C -0.402 -0.641 -0.968
O -2.893 1.901 0.829
C -0.467 0.317 0.211
H -1.913 0.120 3.062
N -2.442 1.806 1.949
O -1.309 -0.152 1.162
O 0.950 -0.661 -1.476
H -1.073 0.748 -2.267
H -0.549 1.180 2.549
O 1.588 -1.383 0.546
O 0.108 1.363 0.276
H -0.666 -1.641 -0.637
H 3.269 -1.597 -2.101

O=C([C@H]1[C@H](SCB(O)O)CCN[C@H]1CO)N(/C=N/O)c1nncs1, C11H18BN5O5S2:

Rotational constants (GHz): 0.247, 0.182, 0.150

42
C11H18BN5O5S2
C -0.838 2.235 1.691
C 2.107 -2.484 -0.854
N -1.473 -1.133 -3.213
O 2.488 -0.154 0.400
C 0.283 0.699 0.029
O 3.021 -4.376 -1.451
C -0.022 -1.634 -1.619
H -0.668 0.254 -0.261
H 1.589 4.446 -1.105
H -2.487 -0.431 2.833
O -2.988 -3.111 2.053
H -1.838 1.836 1.511
H 0.342 1.558 -1.935
N 1.127 -1.484 -0.830
H -1.396 4.112 0.800
H -3.749 -2.539 2.149
H 1.178 1.482 1.817
S -0.086 -0.277 2.614
N 1.948 -3.492 -1.612
H 0.103 -2.637 2.031
C 1.872 2.539 -0.825
B -1.803 -2.439 2.081
O -0.683 -3.193 1.969
S -1.226 -2.833 -1.319
H -0.797 2.590 2.721
C -0.599 3.376 0.713
H -3.007 -2.533 -2.995
C 0.195 1.133 1.498
H 0.343 3.882 0.975
H 2.807 -5.074 -2.073
C 0.476 1.909 -0.912
N -0.615 2.837 -0.638
H -1.981 -0.482 1.156
H 2.167 2.751 0.204
C -1.742 -0.852 2.158
O 1.936 3.716 -1.619
C -2.064 -2.145 -2.647
H 2.954 -2.323 -0.203
H 2.611 1.853 -1.232
N -0.279 -0.843 -2.617
C 1.402 -0.312 -0.110
H -0.605 3.572 -1.332

C=C(/C=C\c1ccc(Cl)cc1)[Si](C)(C)C, C13H17ClSi:

Rotational constants (GHz): 1.025, 0.204, 0.188

32
C13H17ClSi
H -1.981 2.259 -3.032
H -0.761 1.129 -3.622
C -1.744 1.202 -3.154
C 3.408 -0.691 2.894
H 0.304 -1.212 0.655
H -0.180 2.060 1.498
C 3.228 0.081 1.753
H 0.979 1.802 -1.754
C 0.853 1.243 -0.832
H 0.615 -2.599 2.674
H -1.918 1.511 1.199
Cl 2.668 -2.622 4.630
H -3.546 -0.134 0.180
Si -1.787 0.306 -1.515
H 4.276 -0.561 3.521
H 2.914 1.032 -0.735
H -3.793 1.437 -0.586
H -1.423 -2.066 -0.865
C -3.493 0.405 -0.767
C -0.899 1.582 0.841
C 1.974 0.767 -0.263
C 2.454 -1.645 3.217
C 2.101 -0.071 0.939
H 3.973 0.821 1.492
C -0.541 1.104 -0.359
H -0.263 -1.561 -2.095
C 1.168 -1.053 1.283
H -2.471 0.772 -3.845
C 1.337 -1.838 2.414
C -1.304 -1.480 -1.778
H -4.225 -0.042 -1.442
H -1.924 -1.940 -2.549